## Effects of one substituent, calculated (gas phase, 298.15 K)

### Bond dissociation enthalpy (±0.03 eV)

| substituent | molecule | product | bond dissociation enthalpy (eV) |
| --- | --- | --- | --- |
| carboxymethyl | CC(=O)OCc1cccc(CC(=O)O)c1 | [CH2]OC(C)=O + O=C(O)Cc1c[c]ccc1 | 4.417 |
| H | CC(=O)OCc1ccccc1 | [CH2]OC(C)=O + [c]1ccccc1 | 4.410 |
| sulfooxy | CC(=O)OCc1cccc(OS(=O)(=O)O)c1 | [CH2]OC(C)=O + O=S(=O)(O)Oc1c[c]ccc1 | 4.462 |
| peroxycarboxy | CC(=O)OCc1cccc(C(=O)OO)c1 | [CH2]OC(C)=O + O=C(OO)c1c[c]ccc1 | 4.441 |
| phenoxy | CC(=O)OCc1cccc(Oc2ccccc2)c1 | [CH2]OC(C)=O + [c]1cccc(Oc2ccccc2)c1 | 4.432 |
| nitrosooxy | CC(=O)OCc1cccc(ON=O)c1 | [CH2]OC(C)=O + O=NOc1c[c]ccc1 | 4.419 |
| cyano | CC(=O)OCc1cccc(C#N)c1 | [CH2]OC(C)=O + N#Cc1c[c]ccc1 | 4.442 |
| methylperoxy | COOc1cccc(COC(C)=O)c1 | COOc1c[c]ccc1 + [CH2]OC(C)=O | 4.434 |

### Hydration of the carbonyl group with O (±0.04 eV)

| substituent | molecule | product | reaction enthalpy (eV) |
| --- | --- | --- | --- |
| 4-(trifluoromethyl)phenyl | C=C(C)C(O)C(=O)Cc1ccc(C(F)(F)F)cc1 | C=C(C)C(O)C(O)(O)Cc1ccc(C(F)(F)F)cc1 | -0.278 |
| hydroxy | C=C(C)C(O)C(=O)CO | C=C(C)C(O)C(O)(O)CO | -0.294 |
| cyclopropyl | C=C(C)C(O)C(=O)CC1CC1 | C=C(C)C(O)C(O)(O)CC1CC1 | -0.247 |
| methyl | C=C(C)C(O)C(=O)CC | C=C(C)C(O)C(O)(O)CC | -0.206 |
| H | C=C(C)C(O)C(C)=O | C=C(C)C(O)C(C)(O)O | -0.160 |
| fluoromethyl | C=C(C)C(O)C(=O)CCF | C=C(C)C(O)C(O)(O)CCF | -0.256 |
| nitro | C=C(C)C(O)C(=O)C[N+](=O)[O-] | C=C(C)C(O)C(O)(O)C[N+](=O)[O-] | -0.453 |
| 4-chlorophenyl | C=C(C)C(O)C(=O)Cc1ccc(Cl)cc1 | C=C(C)C(O)C(O)(O)Cc1ccc(Cl)cc1 | -0.270 |

### Proton affinity (±0.019 eV)

| substituent | molecule | product | proton affinity (eV) |
| --- | --- | --- | --- |
| chloro | O=C(O)CC(=O)Cl | O=C(Cl)CC(O)=[OH+] | 8.293 |
| chloromethyl | O=C(O)CC(=O)CCl | O=C(CCl)CC(O)=[OH+] | 8.574 |
| dihydroxyboryl | O=C(O)CC(=O)B(O)O | O=C(CC(O)=[OH+])B(O)O | 8.793 |
| bromo | O=C(O)CC(=O)Br | O=C(Br)CC(O)=[OH+] | 8.291 |
| cyano | N#CC(=O)CC(=O)O | N#CC(=O)CC(O)=[OH+] | 8.074 |
| fluoro | O=C(O)CC(=O)F | O=C(F)CC(O)=[OH+] | 8.188 |
| methylsulfonyl | CS(=O)(=O)C(=O)CC(=O)O | CS(=O)(=O)C(=O)CC(O)=[OH+] | 8.549 |
| carboxymethyl | O=C(O)CC(=O)CC(=O)O | O=C(O)CC(=O)CC(O)=[OH+] | 8.761 |